Calculated conformers (isolated molecules, atoms numbered as in the SMILES, hydrogens last, from a machine-learned potential, ±0.1 kcal/mol):

**CN(c1nccc2ccccc12)[C@@H]1CNc2ccnnc2C1**

| conformer | shape | relative energy (kcal/mol) |
| --- | --- | --- |
| 1 | C1-N2-C3-N4 109°; C1-N2-C13-C14 167° | 0.00 |
| 2 | C1-N2-C3-N4 107°; C1-N2-C13-C14 168° | 1.65 |
| 3 | C1-N2-C3-N4 -104°; C1-N2-C13-C14 -47° | 1.74 |
| 4 | C1-N2-C3-N4 15°; C1-N2-C13-C14 76° | 2.27 |

**CC(=O)SCc1ccc(N)cc1**

| conformer | shape | relative energy (kcal/mol) |
| --- | --- | --- |
| 1 | C1-C2-S4-C5 175°; C2-S4-C5-C6 -88°; S4-C5-C6-C7 -86°; C8-C9-N10-H20 157° | 0.00 |
| 2 | C1-C2-S4-C5 -176°; C2-S4-C5-C6 88°; S4-C5-C6-C7 -91°; C8-C9-N10-H20 -26° | 0.00 |
| 3 | C1-C2-S4-C5 179°; C2-S4-C5-C6 92°; S4-C5-C6-C7 91°; C8-C9-N10-H20 -157° | 0.05 |
| 4 | C1-C2-S4-C5 -178°; C2-S4-C5-C6 175°; S4-C5-C6-C7 -86°; C8-C9-N10-H20 156° | 0.77 |
| 5 | C1-C2-S4-C5 -180°; C2-S4-C5-C6 179°; S4-C5-C6-C7 -91°; C8-C9-N10-H20 157° | 0.95 |

**CN(CCO)c1nnno1**

| conformer | shape | relative energy (kcal/mol) |
| --- | --- | --- |
| 1 | C1-N2-C3-C4 68°; N2-C3-C4-O5 50°; C3-C4-O5-H18 45°; C1-N2-C6-N7 -163° | 0.00 |
| 2 | C1-N2-C3-C4 86°; N2-C3-C4-O5 -63°; C3-C4-O5-H18 175°; C1-N2-C6-N7 -171° | 0.37 |
| 3 | C1-N2-C3-C4 136°; N2-C3-C4-O5 97°; C3-C4-O5-H18 -59°; C1-N2-C6-N7 172°; hydrogen bond O5-H···N7 1.95 Å | 0.92 |
| 4 | C1-N2-C3-C4 83°; N2-C3-C4-O5 -61°; C3-C4-O5-H18 -78°; C1-N2-C6-N7 -170° | 1.54 |
| 5 | C1-N2-C3-C4 109°; N2-C3-C4-O5 -60°; C3-C4-O5-H18 75°; C1-N2-C6-N7 -7° | 1.57 |

**CN(/C=C/CC(=O)O)CP(C)C**

| conformer | shape | relative energy (kcal/mol) |
| --- | --- | --- |
| 1 | C1-N2-C3-C4 5°; C3-C4-C5-C6 123°; C4-C5-C6-O7 6°; C5-C6-O8-H20 -179°; C1-N2-C9-P10 62° | 0.00 |
| 2 | C1-N2-C3-C4 9°; C3-C4-C5-C6 130°; C4-C5-C6-O7 12°; C5-C6-O8-H20 -178°; C1-N2-C9-P10 -74° | 0.28 |
| 3 | C1-N2-C3-C4 -8°; C3-C4-C5-C6 121°; C4-C5-C6-O7 8°; C5-C6-O8-H20 -179°; C1-N2-C9-P10 101° | 1.05 |
| 4 | C1-N2-C3-C4 9°; C3-C4-C5-C6 126°; C4-C5-C6-O7 7°; C5-C6-O8-H20 -178°; C1-N2-C9-P10 -104° | 1.08 |
| 5 | C1-N2-C3-C4 158°; C3-C4-C5-C6 125°; C4-C5-C6-O7 12°; C5-C6-O8-H20 -178°; C1-N2-C9-P10 111° | 1.25 |

**CC(C)(C)[C@@H]1CC[C@@H](c2ccc(C#N)cc2)C1=O**

| conformer | shape | relative energy (kcal/mol) |
| --- | --- | --- |
| 1 | C1-C2-C5-C6 -167°; C7-C8-C9-C10 -179° | 0.00 |
| 2 | C1-C2-C5-C6 179°; C7-C8-C9-C10 7° | 2.21 |

**CC(C)(C)[C@@H]1CC[C@H](c2ccc(C#N)cc2)C1=O**

| conformer | shape | relative energy (kcal/mol) |
| --- | --- | --- |
| 1 | C1-C2-C5-C6 72°; C7-C8-C9-C10 0° | 0.00 |
| 2 | C1-C2-C5-C6 70°; C7-C8-C9-C10 96° | 1.50 |
| 3 | C1-C2-C5-C6 179°; C7-C8-C9-C10 0° | 1.62 |
| 4 | C1-C2-C5-C6 -64°; C7-C8-C9-C10 96° | 1.90 |